## Proton affinities (computed, gas phase, 298.15 K, from a machine-learned potential, ±0.5 kcal/mol)

### CC(=O)CC(=O)Cl

ion formed	atom	proton affinity (kcal/mol)
CC(=[OH+])CC(=O)Cl	O	195.8

### CC(=O)CC(=O)N(C)C

ion formed	atom	proton affinity (kcal/mol)
CC(=O)CC(=[OH+])N(C)C	O	224.4